## Reaction enthalpies from bond strengths, computed (isolated molecules, 298.15 K, bond dissociation enthalpies in kcal/mol, from a machine-learned potential, ±0.5 kcal/mol)

CC(=O)CNC(=O)OCO + ammonia, N -> CC(=O)CNC(N)=O + OCO
Broken: C-O in CC(=O)CNC(=O)OCO 99.5, N-H in ammonia, N 107.2
Formed: C-N in CC(=O)CNC(N)=O 97.5, O-H in OCO 105.0
ΔH = 206.7 - 202.5 = 4.2 kcal/mol

CN(C)c1cncc(N(C)C)c1 + water, O -> CN(C)c1cncc(O)c1 + dimethylamine, CNC
Broken: C-N in CN(C)c1cncc(N(C)C)c1 94.0, O-H in water, O 118.6
Formed: C-O in CN(C)c1cncc(O)c1 111.1, N-H in dimethylamine, CNC 93.8
ΔH = 212.6 - 204.9 = 7.7 kcal/mol